Bonds broken and formed (calculated, isolated molecules, 298.15 K, bond dissociation enthalpies in kcal/mol, machine-learned potential, ±0.5 kcal/mol)

CC=Cc1ccccc1 + Cl (hydrogen chloride) -> CC=CCl + c1ccccc1 (benzene): ΔH 11.1 kcal/mol
  broken: C-C in CC=Cc1ccccc1 116.4, Cl-H in Cl (hydrogen chloride) 103.0
  formed: C-Cl in CC=CCl 95.7, C-H in c1ccccc1 (benzene) 112.6

CC(C)c1coc(C#N)n1 + O (water) -> CC(O)c1coc(C#N)n1 + C (methane): ΔH 8.2 kcal/mol
  broken: C-C in CC(C)c1coc(C#N)n1 78.8, O-H in O (water) 118.6
  formed: C-O in CC(O)c1coc(C#N)n1 84.5, C-H in C (methane) 104.7

CSc1cc(OC(C)=O)n[nH]1 + Cl (hydrogen chloride) -> CC(=O)Oc1cc(SCCl)[nH]n1 + [H][H] (hydrogen): ΔH 16.9 kcal/mol
  broken: C-H in CSc1cc(OC(C)=O)n[nH]1 95.4, Cl-H in Cl (hydrogen chloride) 103.0
  formed: C-Cl in CC(=O)Oc1cc(SCCl)[nH]n1 77.4, H-H in [H][H] (hydrogen) 104.1

N=C=NCc1ccccc1 + CCl (chloromethane) -> C (methane) + N=C=NC(Cl)c1ccccc1: ΔH -5.3 kcal/mol
  broken: H-C in N=C=NCc1ccccc1 81.1, C-Cl in CCl (chloromethane) 83.6
  formed: H-C in C (methane) 104.7, C-Cl in N=C=NC(Cl)c1ccccc1 65.3

CC(=O)Oc1ccc2cccc(Br)c2c1 + S (hydrogen sulfide) -> Sc1ccc2cccc(Br)c2c1 + CC(=O)O (acetic acid): ΔH -6.3 kcal/mol
  broken: C-O in CC(=O)Oc1ccc2cccc(Br)c2c1 100.3, S-H in S (hydrogen sulfide) 90.9
  formed: C-S in Sc1ccc2cccc(Br)c2c1 88.2, O-H in CC(=O)O (acetic acid) 109.3